Geometry, computed (isolated molecules, Å, at the energy minimum)

34
C12H15ClN2O4
O 1.347 1.893 -2.567
C -2.429 1.000 -0.037
C -1.720 0.767 1.334
C -2.199 -2.874 0.771
Cl -2.969 -3.039 -0.740
O 3.157 0.752 -1.823
C 1.871 1.158 -1.758
H 3.897 2.348 -2.926
C -0.067 1.091 -0.295
H 1.038 -0.562 2.394
C -0.375 0.223 0.907
O -0.572 -1.123 0.349
H 0.003 2.123 0.074
H -3.138 -4.380 2.152
H -2.970 1.944 -0.027
C 0.947 0.222 1.649
O -0.874 -2.152 2.388
H 4.863 0.847 -2.881
H 2.886 0.568 0.661
H -2.273 0.101 1.993
C 3.864 1.262 -2.955
C -1.215 -1.996 1.099
H -1.412 1.815 -1.839
H 1.082 1.190 2.132
H 2.163 -1.003 0.306
H 3.385 0.946 -3.877
N 1.245 0.622 -0.684
H -1.334 0.057 -1.697
C 1.947 0.049 0.483
C -2.432 -3.587 1.969
H -1.567 1.706 1.867
C -1.323 0.990 -1.140
H -3.157 0.214 -0.227
N -1.668 -3.171 2.945

Structure: COC(=O)N1CC[C@@]2(Oc3oncc3Cl)CCC[C@H]12

41
C13H23NO3S
H -2.178 1.454 -3.847
H -2.799 1.231 2.475
C 0.403 -2.921 2.028
O -0.344 2.124 -3.143
O -1.825 2.307 -1.449
H -1.031 2.142 -5.029
H -1.523 -2.375 2.848
C -1.453 2.241 -4.035
H 0.816 2.830 0.835
C 0.231 2.014 0.404
H 2.926 -0.450 -0.160
C 1.066 -1.582 -0.004
H 2.067 -1.560 1.900
H -0.286 -1.156 3.060
C 0.011 -0.522 0.337
H -0.034 -3.719 1.420
H 2.846 -1.867 -1.176
S 1.859 -0.045 -2.260
H -1.936 3.207 -3.918
C 2.256 -1.033 -0.794
H -2.576 0.265 0.402
H 2.300 -3.046 0.995
H 0.574 -2.327 -0.639
C -0.676 -1.893 2.355
C -0.684 2.160 -1.838
C -2.337 -0.272 1.326
H -3.202 -0.880 1.609
H 1.717 0.616 1.058
H -0.819 2.220 0.585
C 1.558 -2.288 1.259
H 0.772 -3.387 2.943
H -0.394 -0.175 -0.618
C 1.689 1.650 -1.603
H 1.917 2.283 -2.455
H -1.533 -1.967 0.410
C -1.151 -1.191 1.086
H 2.451 1.803 -0.841
C 0.628 0.693 1.052
H 0.322 0.739 2.094
O -2.040 0.654 2.371
N 0.411 2.022 -1.043

Structure: COC(=O)N1CC[C@@H]2[C@H](CO)CCC[C@@H]2CSC1

41
C13H23NO3S
H -0.116 -1.327 2.739
C -1.426 0.193 -0.973
H -1.155 -2.172 -2.409
H -1.159 2.305 -1.330
H 1.104 -1.513 0.726
H 0.625 0.532 -0.425
H 1.968 3.659 3.142
C -0.710 -2.552 0.360
H 0.436 -0.404 -2.708
C -0.314 -0.606 1.945
H 2.507 0.636 -1.812
C 2.097 -1.270 -1.721
H -1.584 0.121 -2.053
C -1.881 1.699 1.878
H 0.347 -2.904 -2.931
O 0.488 2.910 2.007
H 2.473 -1.624 -2.687
H 0.849 -3.639 -0.640
H 0.313 0.265 2.139
H -2.192 -0.423 -0.510
H 2.335 -2.036 -0.985
C -1.653 1.664 -0.605
C -0.159 -3.282 -0.863
C 0.590 -1.054 -1.838
C 1.776 3.528 2.083
N -1.134 2.049 0.699
H -0.759 -4.169 -1.073
H -1.418 2.166 2.737
H 2.530 2.888 1.631
H -1.775 -2.345 0.223
C 0.046 -1.249 0.605
O 2.809 -0.117 -1.300
S -2.041 -0.094 2.181
C -0.129 -2.381 -2.098
H -2.721 1.890 -0.619
O 0.736 2.967 -0.232
H -0.630 -3.192 1.242
C 0.079 2.666 0.743
C -0.016 -0.326 -0.626
H 1.769 4.487 1.572
H -2.908 2.055 1.786

Structure: COC(=O)N1CC[C@H]2[C@H](CCC[C@@H]2CO)CSC1

32
C10H18N2O2
H -0.276 -0.900 1.393
N 1.349 0.956 2.383
H -4.719 -1.377 -0.714
H 0.770 -2.311 1.351
C 0.576 0.066 -1.711
H 0.293 2.521 -0.418
C -4.088 -0.658 -1.226
H -0.545 1.272 0.488
O -2.088 0.747 -2.113
H 3.228 0.488 1.501
C 1.279 0.606 -0.468
H 0.499 2.829 2.063
H 1.272 -0.550 -2.287
C 2.267 0.014 1.757
H -4.236 0.340 -0.824
H 2.070 2.623 1.273
H 1.717 1.249 3.277
H 0.216 0.872 -2.344
C 1.647 -0.546 0.481
C 0.443 -1.440 0.778
C -1.812 -0.282 -1.531
H -1.130 -2.471 -0.308
C -0.229 -1.903 -0.508
C 0.443 1.668 0.246
H -4.309 -0.648 -2.291
H 2.212 1.079 -0.796
H 2.406 -1.159 -0.020
H 2.470 -0.796 2.459
N -0.559 -0.762 -1.346
H 0.457 -2.541 -1.075
O -2.750 -1.100 -0.999
C 1.125 2.116 1.528

Structure: COC(=O)N1CC[C@@H]2CNCC[C@@H]2C1

32
C10H18N2O2
O -1.968 2.036 -1.313
H 1.254 1.295 1.234
H -0.330 -2.837 -0.477
H -1.306 0.251 2.521
H 0.626 0.026 -0.907
N 2.255 -2.570 0.216
H 2.731 -1.364 1.846
C 0.805 -0.808 1.054
C 2.242 -1.270 0.875
C -0.759 0.960 1.893
H -3.024 3.819 -1.438
H 0.289 -1.572 1.649
C 0.111 -0.737 -0.308
H 2.218 -1.776 -1.762
H -1.351 3.894 -2.009
H 2.786 -0.503 0.299
H -2.573 3.009 -2.963
C 0.225 -2.074 -1.029
H -1.834 -0.181 -1.092
H 3.202 -2.920 0.166
C -1.334 -0.287 -0.135
C 0.698 0.528 1.780
H -0.854 1.952 2.324
H 1.136 0.453 2.778
O -1.411 3.259 0.499
H -1.877 -1.034 0.453
C -1.566 2.177 -0.028
C -2.244 3.277 -1.965
N -1.392 0.977 0.583
H -0.208 -2.002 -2.029
C 1.683 -2.498 -1.124
H 1.766 -3.478 -1.591

Structure: COC(=O)N1CC[C@@H]2CNCC[C@H]2C1

30
C9H16N2O2S
H 0.884 -1.064 2.438
C 0.196 2.488 -2.495
H 0.051 0.531 -3.013
O -0.758 -2.940 1.230
C 0.347 0.097 -0.357
S 1.816 2.659 -1.649
H 0.393 2.776 -3.526
C 1.230 2.505 0.054
H -0.333 -4.756 0.316
H -2.019 -4.230 0.203
O -0.491 -2.492 -0.975
H 0.272 3.026 0.123
H -1.367 -4.778 1.772
H -0.842 -0.724 2.587
C 1.108 1.077 0.555
H -0.563 1.548 1.836
C -1.143 -4.261 0.845
H -0.462 3.235 -2.050
N -0.145 -0.890 0.604
H 1.028 -0.392 -1.055
C -0.462 -2.135 0.186
H 2.115 0.674 0.687
C 0.364 0.972 1.888
N -0.464 1.218 -2.478
H -1.347 1.445 -0.612
H 1.935 3.052 0.680
C 0.049 -0.512 2.000
H 0.946 1.342 2.730
C -0.818 0.674 -1.179
H -1.518 -0.144 -1.345

Structure: COC(=O)N1CC[C@@H]2CSCNC[C@@H]21